Calculated reaction enthalpies from bond strengths (isolated molecules, 298.15 K, bond dissociation enthalpies in kJ/mol, from a machine-learned potential, ±2 kJ/mol)

CSc1cccc(Cl)n1 + chlorine (ClCl) -> CSc1ccc(Cl)c(Cl)n1 + hydrogen chloride (Cl); broken C-H in CSc1cccc(Cl)n1 482.9, Cl-Cl in chlorine (ClCl) 242.0; formed C-Cl in CSc1ccc(Cl)c(Cl)n1 403.7, H-Cl in hydrogen chloride (Cl) 431.1; ΔH 724.9 - 834.8 = -109.9 kJ/mol